# Geometry (computed, isolated molecules, Å, at the energy minimum)

44
C16H23NO3S
H 3.26 -2.87 -2.49
H -0.80 -1.92 -2.88
H -0.26 -1.35 4.53
C 0.02 0.74 2.75
C -0.27 -0.98 -2.97
H -0.75 1.29 6.04
C 0.59 -0.69 4.72
C -0.47 1.50 0.67
C 0.03 -0.33 1.90
C -0.67 -0.06 -1.82
H -1.16 2.29 4.65
C 1.21 -1.26 -2.89
H 1.46 -1.10 4.22
H 1.32 2.65 4.19
H -0.22 -1.03 -5.12
H 2.39 1.25 4.01
C -0.33 -0.71 -0.49
C -0.93 1.27 4.97
H -3.64 1.14 -3.65
H 3.03 -3.61 -4.10
H -0.75 2.06 -0.21
H 0.78 -0.68 5.79
C -2.05 -0.04 -4.54
H 1.70 1.65 5.60
S -2.46 0.28 -1.82
H -2.63 -0.97 -4.49
H -2.04 1.88 -3.56
C -2.58 0.93 -3.50
C -0.57 -0.35 -4.34
O 2.02 -0.54 -2.35
H -1.81 0.65 4.78
C 1.50 1.62 4.52
C -0.30 1.90 1.96
O -0.13 -1.90 -0.39
H 0.22 -1.37 2.05
H -0.13 0.89 -1.91
H 3.51 -1.89 -3.95
H 0.01 0.58 -4.43
C 0.29 0.73 4.23
H -0.40 2.91 2.31
N -0.27 0.12 0.62
O 1.53 -2.38 -3.54
C 2.93 -2.70 -3.52
H -2.20 0.38 -5.53
SMILES: COC(=O)[C@@H]1CCCS[C@H]1C(=O)n1ccc(C(C)(C)C)c1

24
C9H14O
H -1.02 3.28 0.98
H -2.71 2.73 0.87
C 0.80 -2.27 0.90
H 1.64 -2.79 1.35
C -1.67 2.41 0.90
C 1.00 -1.01 -1.67
C 0.00 0.92 -0.33
C -1.32 1.65 -0.35
H -1.00 -0.95 -0.10
C 0.12 -1.12 1.71
H 0.23 -1.65 -2.09
C -0.12 -0.46 0.34
O -2.08 1.60 -1.30
H 0.73 1.52 0.22
H 0.86 -0.58 2.31
H 1.97 -0.64 0.19
H 1.39 1.13 -2.00
C 0.55 0.50 -1.73
H -0.23 0.65 -2.48
H 0.05 -2.99 0.56
C 1.09 -1.19 -0.17
H 1.92 -1.17 -2.22
H -0.75 -1.36 2.33
H -1.48 1.79 1.78
SMILES: CC(=O)[C@@H]1CC[C@@H]2CC[C@H]21

17
C6H9FO
H 1.74 1.15 0.56
C 0.60 -1.47 -1.35
C 0.87 0.62 0.20
H -2.44 0.39 1.33
H -0.72 0.99 -1.31
H 1.49 -1.42 0.64
O 1.94 -0.98 -1.37
H -0.09 -0.94 -2.00
C -0.42 0.98 0.89
C 1.16 -0.79 -0.18
C -1.47 -0.06 1.09
H 0.50 -2.55 -1.33
F -1.13 -0.89 2.16
C -0.15 1.45 -0.52
H 0.07 2.50 -0.67
H -0.35 1.71 1.68
H -1.58 -0.69 0.21
SMILES: FC[C@@H]1C[C@@H]1[C@H]1CO1

17
C6H9FO
H -0.16 -0.13 1.59
H 0.84 -0.85 -1.24
H -3.56 0.51 -0.43
C -2.50 0.71 -0.42
C -1.56 -0.34 -0.06
F 3.37 -0.61 -0.16
H 2.16 -2.03 0.57
H 0.24 1.52 -0.99
C 1.01 -0.42 -0.27
H -2.21 1.74 -0.28
H -1.96 -1.32 0.20
H 1.24 1.64 0.54
C 2.18 -0.94 0.49
C -0.22 -0.03 0.51
O -1.75 0.01 -1.43
H 2.23 -0.51 1.49
C 0.64 1.03 -0.11
SMILES: FC[C@@H]1C[C@H]1[C@H]1CO1

33
C14H16N2S
H -2.34 0.93 0.87
N 1.44 2.77 1.99
H -2.13 0.56 -0.86
C -0.05 -1.10 0.96
C 0.31 -0.22 -0.04
H -2.98 2.03 -0.36
C -0.41 -2.87 -0.67
H 0.24 -2.06 -4.96
H -0.69 -3.88 -0.94
H 1.51 1.53 -0.33
H 2.04 0.80 1.85
S -0.68 2.37 -0.17
C 0.26 -1.65 -3.96
H 0.91 1.22 -2.31
C 0.67 1.20 0.29
H 0.79 -1.24 2.89
C -2.16 1.35 -0.12
N -0.07 -2.48 -2.99
H -0.95 -1.13 2.89
H 0.59 3.33 1.92
H 1.80 2.88 2.92
H 0.88 0.31 -4.61
C -0.05 -1.99 -1.72
C -0.41 -2.43 0.62
H -0.70 -3.11 1.42
C 0.63 -0.31 -3.76
C 0.31 -0.65 -1.40
H 0.35 0.95 3.71
C 1.11 1.37 1.75
C -0.05 -0.73 2.42
H -0.89 1.28 2.51
C 0.07 0.77 2.67
C 0.65 0.19 -2.48
SMILES: CS[C@@H]1c2c(ccc3ncccc23)CC[C@@H]1N

33
C14H16N2S
H -1.95 0.86 -2.01
H -2.16 2.45 -1.75
H 3.55 1.05 0.89
C -1.06 -0.17 3.60
H 0.11 2.93 -1.84
H -0.02 -2.95 -1.65
C -0.17 -2.27 -0.83
H -0.55 -0.64 -3.11
H -1.21 0.45 4.47
N -1.57 1.78 -2.22
H 0.67 1.34 -3.63
C 0.72 1.02 -2.59
H -0.81 2.03 0.30
H 2.77 0.27 -0.49
H -1.46 -2.02 4.65
C -0.21 0.02 -0.04
N -1.03 -2.40 2.69
C -0.04 1.50 -0.26
C -0.74 0.38 2.38
H -0.60 1.45 2.29
H -0.62 -3.81 0.59
H 1.12 -1.09 -2.86
C -0.70 -1.86 1.48
C 0.32 -0.45 -2.47
C -1.20 -1.57 3.70
C -0.01 -0.88 -1.07
C -0.51 -2.75 0.40
S 1.53 2.14 0.45
C -0.19 1.88 -1.74
H 1.75 1.16 -2.25
C 2.60 0.69 0.50
C -0.55 -0.47 1.27
H 2.21 -0.08 1.16
SMILES: CS[C@@H]1c2c(ccc3ncccc23)CC[C@H]1N